## Geometry and vibrations of CN(c1ncn[nH]1)[C@]1(/C=N/O)CCN[C@@H]1/C=N/O, C9H15N7O2, computed (gas phase, Å, at the energy minimum)

33
CN(c1ncn[nH]1)[C@]1(/C=N/O)CCN[C@@H]1/C=N/O C9H15N7O2
H 0.1354 0.0311 -2.5849
O -0.9386 3.9607 -1.1815
O 1.5435 -1.5140 -3.6596
N 1.5803 0.9790 1.1558
C 0.3919 -0.3793 -0.4075
H 2.1583 -2.2313 -3.8293
H -1.3195 -2.5662 -0.6586
N -0.9491 0.2845 2.1120
H 0.6355 -1.6581 1.3201
C 1.2630 -1.2566 0.5267
H 1.6873 1.2598 -0.9393
N 1.4366 -1.5264 -2.2642
N 0.0828 3.0110 -1.1991
H -3.6311 -0.5944 3.4407
C 0.6305 -0.6263 -1.8726
H -0.9026 2.2340 0.4347
H 2.6336 -0.5893 2.1034
H -1.6007 -1.4264 -1.9898
C 2.3026 -0.3011 1.1083
C 0.9406 1.0731 -0.1584
N -2.7354 -0.8280 1.5086
C -1.7213 -1.5835 -0.9227
N -1.7417 0.2713 3.2227
H -2.7754 -1.5616 -0.6743
C -2.7902 -0.3989 2.7986
H 1.7165 -2.0831 -0.0106
H 3.1749 -0.2443 0.4485
C -1.5571 -0.3724 1.1066
H -0.7116 4.5299 -1.9202
N -1.0603 -0.5055 -0.1811
H -0.0107 0.6857 2.1157
H 2.2022 1.7625 1.3100
C -0.0704 2.1642 -0.2587

Frequencies (harmonic, cm-1): 41, 48, 56, 72, 112, 139, 143, 160, 182, 197, 214, 216, 271, 303, 330, 333, 359, 369, 406, 413, 421, 434, 456, 537, 554, 576, 624, 655, 713, 722, 746, 822, 862, 879, 907, 925, 949, 955, 967, 977, 984, 994, 1015, 1038, 1050, 1074, 1100, 1111, 1128, 1153, 1166, 1194, 1199, 1210, 1243, 1257, 1276, 1283, 1294, 1304, 1319, 1339, 1350, 1386, 1394, 1429, 1440, 1445, 1461, 1470, 1496, 1504, 1517, 1526, 1546, 1619, 1695, 1706, 2997, 3004, 3016, 3086, 3113, 3117, 3128, 3152, 3154, 3183, 3267, 3339, 3531, 3839, 3841
Zero-point energy: 702.9 kJ/mol
Entropy at 298.15 K (vibrations below 60 cm^-1 counted as 60): 547.1 J/(mol K)
Rotational constants (GHz): 0.500, 0.353, 0.294